Distorted molecules, calculated forces (eV/Å, ±0.009) and positions (Å). Atoms in the order of the SMILES, hydrogens last

**C#CCC/C(O)=C\c1ccncc1**

Energy above the relaxed shape: 5.774 eV

{"atoms": ["C", "C", "C", "C", "C", "O", "C", "C", "C", "C", "N", "C", "C", "H", "H", "H", "H", "H", "H", "H", "H", "H", "H", "H"],
 "forces": [[-8.775, 12.385, 5.398], [7.456, -8.491, -2.741], [2.73, 4.138, -7.153], [3.688, -4.994, -1.244], [-3.402, 4.306, 2.852], [0.835, -4.228, -1.276], [3.818, -6.097, -1.316], [-2.535, 3.647, -1.996], [6.704, -0.688, 2.847], [2.197, -8.828, 3.972], [-0.853, 0.371, -0.731], [-7.722, -0.111, -1.541], [5.396, 3.181, -0.277], [2.959, -5.642, -3.534], [-5.175, -1.225, 7.173], [-0.184, -0.709, -0.028], [0.445, 2.629, 0.829], [-0.347, -0.011, 0.388], [-1.622, 1.68, 0.152], [-2.512, 5.973, 0.867], [-3.55, 0.25, -1.735], [-0.916, 3.473, -1.854], [1.696, -0.508, 0.326], [-0.332, -0.502, 0.62]],
 "positions": [[3.951, -2.353, -0.125], [3.108, -1.338, 0.168], [2.51, -0.15, 0.577], [1.473, 0.354, -0.627], [0.783, 1.494, -0.26], [1.593, 2.687, -0.031], [-0.548, 1.588, 0.115], [-1.507, 0.485, 0.171], [-1.306, -0.785, 0.46], [-2.307, -1.661, 0.398], [-3.527, -1.556, 0.079], [-3.69, -0.299, -0.311], [-2.911, 0.733, -0.234], [4.328, -3.064, -0.606], [1.955, -0.324, 1.298], [3.184, 0.708, 0.77], [0.928, -0.648, -0.957], [2.158, 0.575, -1.473], [1.066, 3.441, 0.005], [-0.88, 2.482, 0.164], [-0.176, -1.052, 0.987], [-1.987, -2.857, 0.938], [-4.77, -0.059, -0.651], [-3.121, 1.698, -0.716]]}

**C=CC(=N)C[C@@H]1CO1**

Energy above the relaxed shape: 7.153 eV

{"atoms": ["C", "C", "C", "N", "C", "C", "C", "O", "H", "H", "H", "H", "H", "H", "H", "H", "H"],
 "forces": [[-2.16, 3.492, 7.8], [9.147, -3.778, -17.121], [-9.98, 0.275, 13.004], [2.685, -3.462, -7.918], [4.622, 3.997, -0.011], [-10.88, 4.1, 2.71], [-1.322, -9.062, 0.662], [4.047, 5.323, 0.121], [-1.406, -0.317, 2.022], [-1.098, 0.609, 1.621], [-1.638, 0.63, 3.22], [2.417, 1.833, -1.559], [-0.676, -1.56, -1.35], [0.844, -0.856, 0.087], [5.831, -3.848, -1.339], [-0.901, 1.824, -1.499], [0.467, 0.801, -0.455]],
 "positions": [[0.17, 2.087, 0.764], [0.636, 1.735, -0.267], [0.524, 0.588, -1.278], [0.899, 0.292, -2.32], [-0.766, -0.549, -0.531], [0.178, -1.245, 0.486], [-0.834, -1.809, 1.442], [-0.191, -0.853, 1.95], [-0.455, 1.361, 1.16], [0.772, 2.923, 1.068], [1.52, 2.218, -1.105], [1.661, 0.827, -2.568], [-0.939, -1.101, -1.386], [-1.627, 0.063, -0.176], [0.85, -1.848, 0.207], [-0.497, -2.853, 2.001], [-1.934, -1.874, 1.357]]}

**COC[C@@H]1C(=O)N[C@H]1OC(C)=O**

Energy above the relaxed shape: 2.267 eV

{"atoms": ["C", "O", "C", "C", "C", "O", "N", "C", "O", "C", "C", "O", "H", "H", "H", "H", "H", "H", "H", "H", "H", "H", "H"],
 "forces": [[-0.905, -2.435, -1.275], [0.307, -0.163, 1.965], [1.25, 2.621, -0.517], [4.643, -0.506, 0.512], [-6.795, -11.862, -3.086], [8.09, 10.849, 2.484], [-3.223, 5.671, -0.179], [-5.143, -4.536, 0.831], [2.724, 1.876, 1.325], [-1.587, -0.259, 3.895], [-1.98, -1.627, -2.048], [0.775, 0.108, -1.408], [-0.453, 2.491, 0.156], [1.297, 0.493, -0.058], [-0.419, -0.165, -0.257], [-1.844, -0.877, -0.274], [0.291, -1.773, -0.214], [-0.201, 0.218, 0.261], [1.453, -1.774, -0.398], [0.606, 0.231, -1.086], [0.064, -0.151, -0.954], [1.391, -0.225, 0.176], [-0.335, 1.795, 0.148]],
 "positions": [[1.576, -0.397, 3.337], [0.956, 0.034, 2.089], [1.728, -0.359, 0.997], [1.075, 0.271, -0.247], [0.924, 1.851, -0.095], [1.619, 2.663, 0.074], [-0.404, 1.619, -0.337], [-0.339, 0.271, -0.342], [-0.888, -0.514, -1.575], [-2.134, -0.237, -1.864], [-2.505, -0.947, -3.051], [-2.883, 0.337, -1.07], [1.736, -1.583, 3.318], [2.519, 0.063, 3.445], [0.98, -0.09, 4.189], [2.822, 0.072, 1.095], [1.748, -1.404, 0.947], [1.603, -0.054, -1.156], [-1.223, 2.296, -0.189], [-0.905, -0.192, 0.519], [-1.903, -0.47, -3.801], [-3.607, -0.807, -3.269], [-2.239, -2.063, -3.026]]}

**C=C[C@@H](N/C=C\[C@H]1CO1)C(=O)OC**

Energy above the relaxed shape: 0.467 eV

{"atoms": ["C", "C", "C", "N", "C", "C", "C", "C", "O", "C", "O", "O", "C", "H", "H", "H", "H", "H", "H", "H", "H", "H", "H", "H", "H", "H"],
 "forces": [[-0.207, 1.347, 1.397], [0.081, -0.668, -1.651], [-1.765, -0.161, 1.186], [0.559, 0.01, -0.273], [1.25, -0.221, 3.568], [-0.349, 0.78, -4.269], [1.039, -1.303, 2.215], [0.355, -0.909, 0.778], [0.274, 0.762, -0.101], [0.604, 0.483, -0.798], [-0.958, -0.35, -1.006], [1.226, 0.68, 1.638], [-0.54, -0.403, -1.034], [0.14, -0.448, 0.22], [0.202, -0.554, -0.263], [0.041, 0.083, 0.175], [0.209, -0.182, -0.427], [-0.062, 0.112, -0.443], [-0.214, 0.142, -1.797], [-0.82, -0.257, 0.881], [-0.62, 0.387, -0.174], [-0.606, 0.581, -0.106], [-0.118, 0.109, -0.389], [-0.218, -0.108, -0.007], [0.241, -0.393, 0.491], [0.257, 0.48, 0.189]],
 "positions": [[-1.481, 0.524, -2.86], [-1.279, 0.751, -1.537], [-0.627, -0.263, -0.635], [0.552, 0.253, -0.019], [1.658, 0.341, -0.865], [2.94, 0.355, -0.387], [3.426, 0.356, 0.937], [2.874, 1.137, 2.034], [2.555, -0.281, 1.937], [-1.614, -0.67, 0.517], [-1.304, -0.606, 1.687], [-2.806, -1.09, -0.02], [-3.736, -1.444, 1.02], [-1.909, 1.316, -3.483], [-1.243, -0.408, -3.315], [-1.536, 1.708, -1.111], [-0.483, -1.202, -1.163], [0.75, -0.106, 0.918], [1.438, 0.415, -1.873], [3.722, 0.501, -1.182], [4.468, 0.004, 1.068], [2.048, 1.77, 1.833], [3.484, 1.363, 2.912], [-4.612, -1.764, 0.474], [-3.348, -2.264, 1.582], [-4.011, -0.627, 1.661]]}